Calculated interaction energies (gas phase, molecules kept rigid in the shapes that they have in contact, zero with the same shapes far apart, from a machine-learned potential, ±0.004 eV)

CS[N@@]1C[C@@H]1S and COC=O (methyl formate), S···C:

{"distance_angstrom": 3.52, "interaction_energy_ev": -0.116}
{"distance_angstrom": 3.72, "interaction_energy_ev": -0.164}
{"distance_angstrom": 3.92, "interaction_energy_ev": -0.176}
{"distance_angstrom": 4.12, "interaction_energy_ev": -0.168}
{"distance_angstrom": 4.32, "interaction_energy_ev": -0.151}
{"distance_angstrom": 4.62, "interaction_energy_ev": -0.120}
{"distance_angstrom": 4.92, "interaction_energy_ev": -0.092}
{"distance_angstrom": 5.42, "interaction_energy_ev": -0.057}
{"distance_angstrom": 5.92, "interaction_energy_ev": -0.035}
{"distance_angstrom": 6.92, "interaction_energy_ev": -0.014}
{"distance_angstrom": 7.92, "interaction_energy_ev": -0.006}
{"distance_angstrom": 9.92, "interaction_energy_ev": -0.002}

C1CO1 (ethylene oxide) and Oc1ccccn1 (2-hydroxypyridine), O···C:

{"distance_angstrom": 2.92, "interaction_energy_ev": -0.065}
{"distance_angstrom": 3.12, "interaction_energy_ev": -0.162}
{"distance_angstrom": 3.32, "interaction_energy_ev": -0.184}
{"distance_angstrom": 3.52, "interaction_energy_ev": -0.173}
{"distance_angstrom": 3.72, "interaction_energy_ev": -0.150}
{"distance_angstrom": 4.02, "interaction_energy_ev": -0.114}
{"distance_angstrom": 4.32, "interaction_energy_ev": -0.084}
{"distance_angstrom": 4.82, "interaction_energy_ev": -0.050}
{"distance_angstrom": 5.32, "interaction_energy_ev": -0.031}
{"distance_angstrom": 6.32, "interaction_energy_ev": -0.013}
{"distance_angstrom": 7.32, "interaction_energy_ev": -0.007}
{"distance_angstrom": 9.32, "interaction_energy_ev": -0.003}

NC(=O)NCF and Cl (hydrogen chloride), O···H:

{"distance_angstrom": 1.30, "interaction_energy_ev": -0.150}
{"distance_angstrom": 1.50, "interaction_energy_ev": -0.392}
{"distance_angstrom": 1.70, "interaction_energy_ev": -0.443}
{"distance_angstrom": 1.90, "interaction_energy_ev": -0.415}
{"distance_angstrom": 2.10, "interaction_energy_ev": -0.358}
{"distance_angstrom": 2.40, "interaction_energy_ev": -0.266}
{"distance_angstrom": 2.70, "interaction_energy_ev": -0.190}
{"distance_angstrom": 3.20, "interaction_energy_ev": -0.107}
{"distance_angstrom": 3.70, "interaction_energy_ev": -0.062}
{"distance_angstrom": 4.70, "interaction_energy_ev": -0.024}
{"distance_angstrom": 5.70, "interaction_energy_ev": -0.011}
{"distance_angstrom": 7.70, "interaction_energy_ev": -0.003}

c1ccncc1 (pyridine) and Clc1ccccc1 (chlorobenzene), N···C:

{"distance_angstrom": 2.99, "interaction_energy_ev": -0.078}
{"distance_angstrom": 3.19, "interaction_energy_ev": -0.136}
{"distance_angstrom": 3.39, "interaction_energy_ev": -0.150}
{"distance_angstrom": 3.59, "interaction_energy_ev": -0.142}
{"distance_angstrom": 3.79, "interaction_energy_ev": -0.127}
{"distance_angstrom": 4.09, "interaction_energy_ev": -0.100}
{"distance_angstrom": 4.39, "interaction_energy_ev": -0.077}
{"distance_angstrom": 4.89, "interaction_energy_ev": -0.049}
{"distance_angstrom": 5.39, "interaction_energy_ev": -0.033}
{"distance_angstrom": 6.39, "interaction_energy_ev": -0.015}
{"distance_angstrom": 7.39, "interaction_energy_ev": -0.009}
{"distance_angstrom": 9.39, "interaction_energy_ev": -0.004}

CSCC(=O)Br and CC#N (acetonitrile), Br···C:

{"distance_angstrom": 3.31, "interaction_energy_ev": -0.168}
{"distance_angstrom": 3.51, "interaction_energy_ev": -0.238}
{"distance_angstrom": 3.71, "interaction_energy_ev": -0.256}
{"distance_angstrom": 3.91, "interaction_energy_ev": -0.246}
{"distance_angstrom": 4.11, "interaction_energy_ev": -0.223}
{"distance_angstrom": 4.41, "interaction_energy_ev": -0.183}
{"distance_angstrom": 4.71, "interaction_energy_ev": -0.147}
{"distance_angstrom": 5.21, "interaction_energy_ev": -0.101}
{"distance_angstrom": 5.71, "interaction_energy_ev": -0.070}
{"distance_angstrom": 6.71, "interaction_energy_ev": -0.037}
{"distance_angstrom": 7.71, "interaction_energy_ev": -0.022}
{"distance_angstrom": 9.71, "interaction_energy_ev": -0.010}

FC/C=C/CCl and COC=O (methyl formate), C···O:

{"distance_angstrom": 2.84, "interaction_energy_ev": -0.089}
{"distance_angstrom": 3.04, "interaction_energy_ev": -0.163}
{"distance_angstrom": 3.24, "interaction_energy_ev": -0.180}
{"distance_angstrom": 3.44, "interaction_energy_ev": -0.170}
{"distance_angstrom": 3.64, "interaction_energy_ev": -0.151}
{"distance_angstrom": 3.94, "interaction_energy_ev": -0.119}
{"distance_angstrom": 4.24, "interaction_energy_ev": -0.092}
{"distance_angstrom": 4.74, "interaction_energy_ev": -0.059}
{"distance_angstrom": 5.24, "interaction_energy_ev": -0.039}
{"distance_angstrom": 6.24, "interaction_energy_ev": -0.019}
{"distance_angstrom": 7.24, "interaction_energy_ev": -0.010}
{"distance_angstrom": 9.24, "interaction_energy_ev": -0.004}